**Calculated bonds broken and formed (isolated molecules, 298.15 K, bond dissociation enthalpies in kcal/mol, from a machine-learned potential, ±0.5 kcal/mol)**

CS(=O)(=O)CSCC(N)=O + C → CS(C)(=O)=O + CSCC(N)=O
Broken: S-C in CS(=O)(=O)CSCC(N)=O 66.2, C-H in C 104.7
Formed: S-C in CS(C)(=O)=O 72.3, C-H in CSCC(N)=O 94.9
ΔH = 170.9 - 167.2 = 3.7 kcal/mol

CS(=O)(=O)CSCCCO + ClCl → CS(=O)(=O)CSCCCl + OCCl
Broken: C-C in CS(=O)(=O)CSCCCO 85.9, Cl-Cl in ClCl 57.8
Formed: C-Cl in CS(=O)(=O)CSCCCl 82.6, C-Cl in OCCl 83.2
ΔH = 143.7 - 165.8 = -22.1 kcal/mol

CS(=O)(=O)CSCCN + OO → CS(=O)(=O)CSCCO + NO
Broken: C-N in CS(=O)(=O)CSCCN 85.9, O-O in OO 50.1
Formed: C-O in CS(=O)(=O)CSCCO 94.8, N-O in NO 63.6
ΔH = 136.0 - 158.4 = -22.4 kcal/mol